A molecule relaxed and distorted, computed positions (Å). Atoms in the order of the SMILES, hydrogens last

CCCN(C=O)CN(C)C

Relaxed:
26
positions
C 2.655 -1.039 2.227
C 1.998 -1.074 0.854
C 0.503 -0.810 0.951
N -0.150 -0.829 -0.347
C -0.609 -2.002 -0.846
O -0.526 -3.077 -0.284
C -0.241 0.392 -1.099
N -1.134 1.352 -0.479
C -0.993 2.644 -1.125
C -2.513 0.899 -0.534
H 3.725 -1.227 2.158
H 2.515 -0.068 2.702
H 2.223 -1.796 2.880
H 2.147 -2.048 0.387
H 2.458 -0.328 0.200
H 0.305 0.164 1.401
H 0.034 -1.578 1.565
H -1.082 -1.886 -1.833
H -0.563 0.133 -2.120
H 0.745 0.857 -1.166
H -1.274 2.616 -2.189
H -1.631 3.371 -0.625
H 0.039 2.984 -1.050
H -2.610 -0.056 -0.024
H -2.867 0.782 -1.570
H -3.150 1.625 -0.033

11372 meV higher:
26
positions
C 2.609 -1.061 2.351
C 1.901 -0.961 0.718
C 0.370 -0.771 1.004
N -0.105 -1.018 -0.367
C -0.610 -2.064 -0.915
O -0.309 -3.248 -0.382
C -0.207 0.491 -1.124
N -1.254 1.436 -0.353
C -1.173 2.741 -1.100
C -2.502 1.058 -0.405
H 3.621 -1.147 2.246
H 2.461 -0.033 2.614
H 2.138 -1.943 2.968
H 1.944 -1.870 0.258
H 2.390 -0.432 0.163
H 0.290 0.240 1.404
H -0.043 -1.624 1.633
H -1.145 -1.938 -1.846
H -0.502 0.202 -1.962
H 0.740 0.852 -1.134
H -1.468 2.741 -2.121
H -1.537 3.234 -0.531
H 0.072 2.894 -0.944
H -2.801 -0.173 -0.084
H -2.753 0.706 -1.720
H -3.016 1.618 -0.080